## Calculated enthalpies of isomers (gas phase, 298.15 K, machine-learned potential, ±0.01 eV)

### C7H12O2

| isomer | ΔH relative to the lowest isomer listed (eV) |
| --- | --- |
| CO/C=C(/C)CC(C)=O | 0.000 |
| CO/C=C(\C)CC(C)=O | 0.042 |

### C6H6F3N5O4S

| isomer | ΔH relative to the lowest isomer listed (eV) |
| --- | --- |
| CNCOC(=O)O/N=C(/OC(F)(F)F)c1nnns1 | 0.000 |
| CNCOC(=O)O/N=C(\OC(F)(F)F)c1nnns1 | 0.059 |